Conformers (calculated, gas phase, atoms numbered as in the SMILES, hydrogens last, ±0.1 kcal/mol)

ClC/C=C/C=C\C=C\[C@@H]1CO1:

conformer  shape                                                                        relative energy (kcal/mol)
1          Cl1-C2-C3-C4 -119°; C3-C4-C5-C6 178°; C5-C6-C7-C8 -179°; C7-C8-C9-C10 -151°  0.00
2          Cl1-C2-C3-C4 -118°; C3-C4-C5-C6 179°; C5-C6-C7-C8 -180°; C7-C8-C9-C10 67°    0.24
3          Cl1-C2-C3-C4 115°; C3-C4-C5-C6 -180°; C5-C6-C7-C8 -179°; C7-C8-C9-C10 69°    0.31
4          Cl1-C2-C3-C4 -1°; C3-C4-C5-C6 -180°; C5-C6-C7-C8 180°; C7-C8-C9-C10 68°      1.15
5          Cl1-C2-C3-C4 -115°; C3-C4-C5-C6 175°; C5-C6-C7-C8 -43°; C7-C8-C9-C10 68°     3.76

ClC\C=C/C=C/C=C/[C@@H]1CO1:

conformer  shape                                                                       relative energy (kcal/mol)
1          Cl1-C2-C3-C4 106°; C3-C4-C5-C6 179°; C5-C6-C7-C8 -180°; C7-C8-C9-C10 -151°  0.00
2          Cl1-C2-C3-C4 -114°; C3-C4-C5-C6 -179°; C5-C6-C7-C8 180°; C7-C8-C9-C10 68°   0.51
3          Cl1-C2-C3-C4 100°; C3-C4-C5-C6 -38°; C5-C6-C7-C8 180°; C7-C8-C9-C10 70°     2.53
4          Cl1-C2-C3-C4 -134°; C3-C4-C5-C6 -40°; C5-C6-C7-C8 180°; C7-C8-C9-C10 68°    3.46

ClC/C=C/C=C/C=C/c1ccccc1:

conformer  shape                                                                     relative energy (kcal/mol)
1          Cl1-C2-C3-C4 116°; C3-C4-C5-C6 -179°; C5-C6-C7-C8 -179°; C7-C8-C9-C10 1°  0.00
2          Cl1-C2-C3-C4 0°; C3-C4-C5-C6 180°; C5-C6-C7-C8 -179°; C7-C8-C9-C10 6°     0.86
3          Cl1-C2-C3-C4 117°; C3-C4-C5-C6 28°; C5-C6-C7-C8 -179°; C7-C8-C9-C10 179°  3.09
4          Cl1-C2-C3-C4 118°; C3-C4-C5-C6 -27°; C5-C6-C7-C8 179°; C7-C8-C9-C10 178°  3.11
5          Cl1-C2-C3-C4 116°; C3-C4-C5-C6 -179°; C5-C6-C7-C8 26°; C7-C8-C9-C10 13°   3.30

ClC/C=C/C=C/C=C\c1ccccc1:

conformer  shape                                                                       relative energy (kcal/mol)
1          Cl1-C2-C3-C4 116°; C3-C4-C5-C6 -179°; C5-C6-C7-C8 176°; C7-C8-C9-C10 142°   0.00
2          Cl1-C2-C3-C4 116°; C3-C4-C5-C6 179°; C5-C6-C7-C8 -178°; C7-C8-C9-C10 -141°  0.06
3          Cl1-C2-C3-C4 2°; C3-C4-C5-C6 -180°; C5-C6-C7-C8 176°; C7-C8-C9-C10 142°     0.87
4          Cl1-C2-C3-C4 116°; C3-C4-C5-C6 -179°; C5-C6-C7-C8 -35°; C7-C8-C9-C10 138°   4.00

ClC/C=C/C=C\C=C/c1ccccc1:

conformer  shape                                                                      relative energy (kcal/mol)
1          Cl1-C2-C3-C4 -116°; C3-C4-C5-C6 178°; C5-C6-C7-C8 173°; C7-C8-C9-C10 -39°  0.00
2          Cl1-C2-C3-C4 116°; C3-C4-C5-C6 179°; C5-C6-C7-C8 172°; C7-C8-C9-C10 144°   0.01
3          Cl1-C2-C3-C4 0°; C3-C4-C5-C6 -178°; C5-C6-C7-C8 -173°; C7-C8-C9-C10 39°    0.68
4          Cl1-C2-C3-C4 -117°; C3-C4-C5-C6 173°; C5-C6-C7-C8 -49°; C7-C8-C9-C10 -35°  2.20

ClC/C=C/C=C\C=C\c1ccccc1:

conformer  shape                                                                       relative energy (kcal/mol)
1          Cl1-C2-C3-C4 115°; C3-C4-C5-C6 -179°; C5-C6-C7-C8 180°; C7-C8-C9-C10 -5°    0.00
2          Cl1-C2-C3-C4 0°; C3-C4-C5-C6 -180°; C5-C6-C7-C8 -180°; C7-C8-C9-C10 178°    0.58
3          Cl1-C2-C3-C4 -115°; C3-C4-C5-C6 -43°; C5-C6-C7-C8 174°; C7-C8-C9-C10 4°     2.38
4          Cl1-C2-C3-C4 -117°; C3-C4-C5-C6 39°; C5-C6-C7-C8 -175°; C7-C8-C9-C10 -175°  3.06
5          Cl1-C2-C3-C4 -114°; C3-C4-C5-C6 -170°; C5-C6-C7-C8 38°; C7-C8-C9-C10 -168°  3.15